**Reaction thermochemistry (computed, isolated molecules, 298.15 K, from a machine-learned potential, ±2 kJ/mol)**

reaction: type, ΔH (kJ/mol), Gibbs energy of reaction (kJ/mol)
O=C(O)c1cncnc1 + methanol (CO) = COC(=O)c1cncnc1 + water (O): esterification with methanol, -22, -17
O=C(O)c1cncnc1 + nitric acid (O[N+](=O)[O-]) = O=C(O)c1cnc([N+](=O)[O-])nc1 + water (O): nitration of the aromatic ring with nitric acid, -95, -90
O=C(O)c1cncnc1 + methane (C) = Cc1cncnc1 + formic acid (O=CO): exchange of groups with methane, 32, 21
O=C(O)c1cncnc1 + chlorine (ClCl) = O=C(O)c1cnc(Cl)nc1 + hydrogen chloride (Cl): chlorination of the aromatic ring, -123, -121
O=C(O)c1cncnc1 = pyrimidine (c1cncnc1) + carbon dioxide (O=C=O): loss of carbon dioxide, -25, -67
O=C(O)c1cncnc1 + chlorine (ClCl) = O=C(O)c1cncnc1Cl + hydrogen chloride (Cl): chlorination of the aromatic ring, -108, -105
O=C(O)c1cncnc1 + nitric acid (O[N+](=O)[O-]) = O=C(O)c1cncnc1[N+](=O)[O-] + water (O): nitration of the aromatic ring with nitric acid, -88, -82
O=C(O)c1cncnc1 + methylamine (CN) = CNC(=O)c1cncnc1 + water (O): condensation of the acid with methylamine, -26, -24
NNC1CCC1Cl + hydrogen ([H][H]) = CCC(CCl)NN: opening of the four-membered ring with hydrogen, -129, -100
NNC1CCC1Cl + chlorine (ClCl) = NNC1CC(Cl)C1Cl + hydrogen chloride (Cl): chlorination of a saturated carbon, -124, -123
NNC1CCC1Cl + hydrogen ([H][H]) = NNCCCCCl: opening of the four-membered ring with hydrogen, -121, -89
NNC1CCC1Cl + water (O) = NNC1CCC1O + hydrogen chloride (Cl): exchange of chlorine for hydroxyl, 21, 24
NNC1CCC1Cl = NNC1C=CC1 + hydrogen chloride (Cl): loss of hydrogen chloride, 92, 47
NNC1CCC1Cl + chlorine (ClCl) = NNC1CCC1(Cl)Cl + hydrogen chloride (Cl): chlorination of a saturated carbon, -117, -112
NNC1CCC1Cl = NNC1=CCC1 + hydrogen chloride (Cl): loss of hydrogen chloride, 61, 15
CC(=O)CC(C)CN + chlorine (ClCl) = CC(=O)CC(C)(Cl)CN + hydrogen chloride (Cl): chlorination of a saturated carbon, -137, -132
CC(=O)CC(C)CN + water (O) = CC(CN)CC(C)(O)O: hydration of the carbonyl group, -30, 22
CC(=O)CC(C)CN + hydrogen ([H][H]) = CC(O)CC(C)CN: hydrogenation of the C=O bond, -55, -15
CC(=O)CC(C)CN + methanol (CO) = COC(C)(O)CC(C)CN: addition of methanol to the carbonyl group, -21, 35
CC(=O)CC(C)CN + methylamine (CN) = CN=C(C)CC(C)CN + water (O): imine formation with methylamine, 6, 12
CC(=O)CC(C)CN + methane (C) = CC(=O)CC(C)C + methylamine (CN): exchange of groups with methane, 25, 14
CC(=O)CC(C)CN + hydrogen cyanide (C#N) = CC(CN)CC(C)(O)C#N: addition of hydrogen cyanide to the carbonyl group, -36, 13
CC(=O)CC(C)CN + methane (C) = acetone (CC(C)=O) + CC(C)CN: exchange of groups with methane, 18, 6
C#CCC(=O)SC + chlorine (ClCl) = C#CC(Cl)C(=O)SC + hydrogen chloride (Cl): chlorination of a saturated carbon, -93, -91
C#CCC(=O)SC + hydrogen peroxide (OO) = C#CCC(=O)S(C)=O + water (O): oxidation of the sulfur atom with hydrogen peroxide, -169, -164
C#CCC(=O)SC + methane (C) = acetylene (C#C) + CCC(=O)SC: exchange of groups with methane, 20, 18
C#CCC(=O)SC + hydrogen ([H][H]) = C=CCC(=O)SC: hydrogenation of the C#C bond to C=C, -174, -138
C#CCC(=O)SC + chlorine (ClCl) = C#CCC(=O)SCCl + hydrogen chloride (Cl): chlorination of a saturated carbon, -93, -91
C#CCC(=O)SC + methane (C) = ethylacetylene (C#CCC) + CSC=O: exchange of groups with methane, 31, 23